**Calculated electron affinities of radicals (gas phase, 298.15 K, ±0.5 kcal/mol)**

radical,anion,electron affinity (kcal/mol)
C=Cc1scc(C)c1[O],C=Cc1scc(C)c1[O-],48.9